Bonds broken and formed (computed, isolated molecules, 298.15 K, bond dissociation enthalpies in kJ/mol, ±2 kJ/mol):

C#Cc1cscc1C + Cl (hydrogen chloride) -> C#Cc1c(C)csc1Cl + [H][H] (hydrogen)
Broken: C-H in C#Cc1cscc1C 496.2, Cl-H in Cl (hydrogen chloride) 431.1
Formed: C-Cl in C#Cc1c(C)csc1Cl 413.0, H-H in [H][H] (hydrogen) 435.4
ΔH = 927.3 - 848.4 = 78.9 kJ/mol

C#Cc1cscc1C#N + CCl (chloromethane) -> C#CC (propyne) + N#Cc1cscc1Cl
Broken: C-C in C#Cc1cscc1C#N 597.9, C-Cl in CCl (chloromethane) 349.7
Formed: C-C in C#CC (propyne) 528.0, C-Cl in N#Cc1cscc1Cl 409.2
ΔH = 947.6 - 937.2 = 10.4 kJ/mol